Isomers of C9H18O, computed (isolated molecules, 298.15 K, ±0.2 kcal/mol)

isomer             relative enthalpy (kcal/mol)
CCCO/C=C/C(C)(C)C  0.0
CCCO/C=C\C(C)(C)C  1.8